## Computed reaction enthalpies from bond strengths (isolated molecules, 298.15 K, bond dissociation enthalpies in kJ/mol, ±3 kJ/mol)

CC(=O)NCNC(=O)Cc1ccc(C#N)cc1 + hydrogen chloride (Cl) -> CC(=O)NCNC(=O)Cc1ccc(C#N)cc1Cl + hydrogen ([H][H]): ΔH 63.9 kJ/mol
  broken: C-H in CC(=O)NCNC(=O)Cc1ccc(C#N)cc1 477.6, Cl-H in hydrogen chloride (Cl) 431.1
  formed: C-Cl in CC(=O)NCNC(=O)Cc1ccc(C#N)cc1Cl 409.4, H-H in hydrogen ([H][H]) 435.4